## Reaction thermochemistry (computed, gas phase, 298.15 K, from a machine-learned potential, ±0.7 kcal/mol)

| reaction | reaction enthalpy (kcal/mol) | ΔG (kcal/mol) |
| --- | --- | --- |
| CC(=O)Nc1cc(C(=O)O)on1 + N -> CC(=O)Nc1cc(C(N)=O)on1 + O | -4.5 | -4.9 |
| CC(C)(C)C + CNC(=O)OCN(C)C -> CN(C)COC(=O)NCC(C)(C)C + C | -5.1 | -3.0 |
| COC(O)(Cc1ccc(F)c([N+](=O)[O-])c1)C1CO1 + O -> COC(O)(Cc1ccc(F)cc1)C1CO1 + O[N+](=O)[O-] | 22.8 | 21.4 |
| CN(C)C1CCN(N)C(=O)C1Cl + Cl -> CN(C)C1CCN(N)C(=O)C1 + ClCl | 26.8 | 25.8 |